## Calculated conformers (gas phase, atoms numbered as in the SMILES, hydrogens last, from a machine-learned potential, ±0.1 kcal/mol)

### CC/C(=N\CBr)OC

| conformer | shape | ΔE (kcal/mol) |
| --- | --- | --- |
| 1 | C1-C2-C3-N4 112°; C3-N4-C5-Br6 -76°; C2-C3-O7-C8 178° | 0.00 |
| 2 | C1-C2-C3-N4 -170°; C3-N4-C5-Br6 84°; C2-C3-O7-C8 -180° | 0.75 |
| 3 | C1-C2-C3-N4 -168°; C3-N4-C5-Br6 -174°; C2-C3-O7-C8 179° | 3.37 |

18
CC/C(=N\CBr)OC conformer 1, 0.00 kcal/mol
C 1.1498 -1.5698 -1.0507
C 1.0730 -0.0592 -0.8288
C -0.2056 0.3297 -0.1476
N -0.3995 0.7931 1.0243
C 0.7223 1.0761 1.8523
Br 1.5362 -0.5512 2.6235
O -1.2534 0.1015 -0.9511
C -2.5410 0.3906 -0.4047
H 0.3147 -1.9093 -1.6586
H 2.0765 -1.8261 -1.5602
H 1.1264 -2.0961 -0.0983
H 1.1021 0.4564 -1.7893
H 1.9241 0.2730 -0.2397
H 1.5450 1.5806 1.3504
H 0.4085 1.6378 2.7219
H -3.2463 0.1454 -1.1911
H -2.7203 -0.2134 0.4810
H -2.6125 1.4408 -0.1335

18
CC/C(=N\CBr)OC conformer 2, 0.75 kcal/mol
C 1.7118 0.6599 -1.4654
C 1.2315 0.3479 -0.0563
C -0.1816 -0.1645 0.0332
N -0.8811 -0.3337 1.0876
C -0.2780 -0.0375 2.3409
Br -0.3851 1.8876 2.7798
O -0.7024 -0.4612 -1.1614
C -2.0443 -0.9537 -1.1530
H 1.6771 -0.2215 -2.1002
H 2.7375 1.0219 -1.4321
H 1.0935 1.4266 -1.9270
H 1.8802 -0.4024 0.4037
H 1.2973 1.2344 0.5754
H -0.8299 -0.5095 3.1429
H 0.7821 -0.2719 2.4155
H -2.2913 -1.1259 -2.1946
H -2.7119 -0.2206 -0.7083
H -2.1054 -1.8759 -0.5807

18
CC/C(=N\CBr)OC conformer 3, 3.37 kcal/mol
C 1.3361 1.9101 -0.5751
C 1.2270 0.4705 -0.0966
C -0.1717 -0.0845 -0.0440
N -0.5428 -1.1656 0.5120
C 0.4553 -1.9452 1.1698
Br -0.3064 -3.6403 1.7635
O -1.0647 0.6870 -0.6810
C -2.4077 0.2003 -0.6801
H 0.7569 2.5773 0.0594
H 2.3764 2.2285 -0.5484
H 0.9684 2.0169 -1.5918
H 1.8135 -0.1885 -0.7429
H 1.6596 0.3697 0.9006
H 1.2881 -2.2273 0.5290
H 0.8256 -1.4776 2.0797
H -2.9791 0.9347 -1.2365
H -2.7765 0.1098 0.3387
H -2.4579 -0.7757 -1.1563

### CC/C(=N/CC(=O)OC)OC

| conformer | shape | ΔE (kcal/mol) |
| --- | --- | --- |
| 1 | C1-C2-C3-N4 0°; C3-N4-C5-C6 71°; N4-C5-C6-O7 -8°; C5-C6-O8-C9 180°; C2-C3-O10-C11 24° | 0.00 |
| 2 | C1-C2-C3-N4 112°; C3-N4-C5-C6 -68°; N4-C5-C6-O7 9°; C5-C6-O8-C9 -180°; C2-C3-O10-C11 -41° | 0.50 |
| 3 | C1-C2-C3-N4 -93°; C3-N4-C5-C6 -74°; N4-C5-C6-O7 5°; C5-C6-O8-C9 179°; C2-C3-O10-C11 13° | 1.13 |
| 4 | C1-C2-C3-N4 -1°; C3-N4-C5-C6 64°; N4-C5-C6-O7 -160°; C5-C6-O8-C9 178°; C2-C3-O10-C11 3° | 1.27 |
| 5 | C1-C2-C3-N4 -2°; C3-N4-C5-C6 177°; N4-C5-C6-O7 -1°; C5-C6-O8-C9 180°; C2-C3-O10-C11 -2° | 1.84 |

### CC/C(=N\CC(=O)OC)OC

| conformer | shape | ΔE (kcal/mol) |
| --- | --- | --- |
| 1 | C1-C2-C3-N4 -121°; C3-N4-C5-C6 76°; N4-C5-C6-O7 -20°; C5-C6-O8-C9 178°; C2-C3-O10-C11 -180° | 0.00 |
| 2 | C1-C2-C3-N4 -93°; C3-N4-C5-C6 -81°; N4-C5-C6-O7 24°; C5-C6-O8-C9 -177°; C2-C3-O10-C11 -178° | 0.40 |
| 3 | C1-C2-C3-N4 -176°; C3-N4-C5-C6 -81°; N4-C5-C6-O7 21°; C5-C6-O8-C9 -177°; C2-C3-O10-C11 179° | 0.94 |
| 4 | C1-C2-C3-N4 -91°; C3-N4-C5-C6 -96°; N4-C5-C6-O7 -144°; C5-C6-O8-C9 178°; C2-C3-O10-C11 -177° | 1.42 |
| 5 | C1-C2-C3-N4 121°; C3-N4-C5-C6 -91°; N4-C5-C6-O7 -139°; C5-C6-O8-C9 178°; C2-C3-O10-C11 180° | 1.45 |

### CC/C(=N/CCC#N)OC

| conformer | shape | ΔE (kcal/mol) |
| --- | --- | --- |
| 1 | C1-C2-C3-N4 2°; C3-N4-C5-C6 -96°; N4-C5-C6-C7 61°; C2-C3-O9-C10 -27° | 0.00 |
| 2 | C1-C2-C3-N4 -107°; C3-N4-C5-C6 98°; N4-C5-C6-C7 -63°; C2-C3-O9-C10 34° | 0.55 |
| 3 | C1-C2-C3-N4 -1°; C3-N4-C5-C6 -180°; N4-C5-C6-C7 -180°; C2-C3-O9-C10 1° | 0.57 |
| 4 | C1-C2-C3-N4 0°; C3-N4-C5-C6 -171°; N4-C5-C6-C7 64°; C2-C3-O9-C10 -1° | 0.91 |
| 5 | C1-C2-C3-N4 -1°; C3-N4-C5-C6 -84°; N4-C5-C6-C7 -176°; C2-C3-O9-C10 7° | 1.29 |

### CC/C(=N\CCC#N)OC

| conformer | shape | ΔE (kcal/mol) |
| --- | --- | --- |
| 1 | C1-C2-C3-N4 -91°; C3-N4-C5-C6 129°; N4-C5-C6-C7 -66°; C2-C3-O9-C10 -175° | 0.00 |
| 2 | C1-C2-C3-N4 -85°; C3-N4-C5-C6 -111°; N4-C5-C6-C7 67°; C2-C3-O9-C10 -178° | 0.04 |
| 3 | C1-C2-C3-N4 -94°; C3-N4-C5-C6 175°; N4-C5-C6-C7 180°; C2-C3-O9-C10 -177° | 0.61 |
| 4 | C1-C2-C3-N4 -77°; C3-N4-C5-C6 -139°; N4-C5-C6-C7 -177°; C2-C3-O9-C10 -177° | 0.74 |
| 5 | C1-C2-C3-N4 171°; C3-N4-C5-C6 176°; N4-C5-C6-C7 180°; C2-C3-O9-C10 -179° | 1.08 |

### CC/C(=N/CNC(C)=O)OC

| conformer | shape | ΔE (kcal/mol) |
| --- | --- | --- |
| 1 | C1-C2-C3-N4 1°; C3-N4-C5-N6 -179°; N4-C5-N6-C7 -178°; C5-N6-C7-C8 179°; C2-C3-O10-C11 2° | 0.00 |
| 2 | C1-C2-C3-N4 -97°; C3-N4-C5-N6 179°; N4-C5-N6-C7 177°; C5-N6-C7-C8 -178°; C2-C3-O10-C11 18° | 0.97 |
| 3 | C1-C2-C3-N4 -97°; C3-N4-C5-N6 179°; N4-C5-N6-C7 176°; C5-N6-C7-C8 -178°; C2-C3-O10-C11 19° | 1.31 |
| 4 | C1-C2-C3-N4 2°; C3-N4-C5-N6 -175°; N4-C5-N6-C7 -69°; C5-N6-C7-C8 -17°; C2-C3-O10-C11 -1° | 1.78 |